# Isomers of C12H15NO2 (calculated, gas phase, 298.15 K, from a machine-learned potential, ±0.2 kcal/mol)

| isomer | relative enthalpy (kcal/mol) |
| --- | --- |
| C=CC/N=C(/COc1ccccc1)OC | 4.0 |
| C=CC/N=C(\COc1ccccc1)OC | 0.0 |